# Calculated isomers (gas phase, 298.15 K, ±0.9 kJ/mol)

## C9H8N6O2

isomer	ΔH relative to the lowest isomer listed (kJ/mol)
O=C(Nc1nnnn1/C=N\O)c1ccccc1	0.0
O=C(Nc1nnnn1/C=N/O)c1ccccc1	1.9

## C10H16ClNO2S

isomer	ΔH relative to the lowest isomer listed (kJ/mol)
CC(=O)[C@H]1CCCC[C@@]1(SCCl)C(N)=O	0.0
CC(=O)[C@H]1CCCC[C@]1(SCCl)C(N)=O	6.8

## C8H9NO

isomer	ΔH relative to the lowest isomer listed (kJ/mol)
N#CC/C(=C\C=O)C1CC1	0.0
N#CC/C(=C/C=O)C1CC1	1.5

## C11H11FO2

isomer	ΔH relative to the lowest isomer listed (kJ/mol)
O=C1O[C@H](Cc2ccccc2)C[C@H]1F	0.0
O=C1O[C@H](Cc2ccccc2)C[C@@H]1F	4.4

## C6H11NO2

isomer	ΔH relative to the lowest isomer listed (kJ/mol)
CO[N@]1C[C@H]1CC(C)=O	0.0
CO[N@]1C[C@@H]1CC(C)=O	3.4

## C8H15N

isomer	ΔH relative to the lowest isomer listed (kJ/mol)
NCC/C=C/CC1CC1	0.0
NCC/C=C\CC1CC1	2.4